Tautomeric equilibria, calculated (isolated molecules, 298.15 K, from a machine-learned potential, ±0.018 eV)

tautomer A: tautomer B | ΔH (A to B) (eV) | ΔG (A to B) (eV) | B at equilibrium (%)
- CCCCCCC(C)=O: C=C(O)CCCCCC | 0.545 | 0.598 | <1
- CCCCCCC(C)=O: CCCCCC=C(C)O | 0.476 | 0.499 | <1